Computed electron affinities of radicals (isolated molecules, 298.15 K, from a machine-learned potential, ±2 kJ/mol):

radical: anion | electron affinity (kJ/mol)
- [CH2]S(=O)CCCc1ccccc1: [CH2-]S(=O)CCCc1ccccc1 | 180.3
- CS(=O)[CH]CCc1ccccc1: CS(=O)[CH-]CCc1ccccc1 | 161.7
- CSCC[CH]C(=O)OO: CSCC[CH-]C(=O)OO | 222.9
- CSCCCC(=O)O[O]: CSCCCC(=O)O[O-] | 253.8
- CSCC[CH]C=O: CSCC[CH-]C=O | 193.8
- CSCCC[CH]C(=O)O: CSCCC[CH-]C(=O)O | 178.1
- CSCCCCC([O])=O: CSCCCCC(=O)[O-] | 345.5